Computed bond strengths (gas phase, 298.15 K, ±0.4 kcal/mol)

**CCOCC1CC1**

{"bond": "C-C", "radicals_formed": "[CH3] (methyl radical) + [CH2]OCC1CC1", "bond_dissociation_enthalpy_kcal_per_mol": 87.1}
{"bond": "C-O", "radicals_formed": "[CH2]C (ethyl radical) + [O]CC1CC1", "bond_dissociation_enthalpy_kcal_per_mol": 85.2}
{"bond": "C-O", "radicals_formed": "CC[O] + [CH2]C1CC1", "bond_dissociation_enthalpy_kcal_per_mol": 83.0}
{"bond": "C-C", "radicals_formed": "[CH2]OCC + [CH]1CC1", "bond_dissociation_enthalpy_kcal_per_mol": 95.4}
{"bond": "C-H", "radicals_formed": "[CH2]COCC1CC1 + [H] (hydrogen atom)", "bond_dissociation_enthalpy_kcal_per_mol": 102.5}
{"bond": "C-H", "radicals_formed": "C[CH]OCC1CC1 + [H] (hydrogen atom)", "bond_dissociation_enthalpy_kcal_per_mol": 95.0}
{"bond": "C-H", "radicals_formed": "CCO[CH]C1CC1 + [H] (hydrogen atom)", "bond_dissociation_enthalpy_kcal_per_mol": 93.4}
{"bond": "C-H", "radicals_formed": "CCOC[C]1CC1 + [H] (hydrogen atom)", "bond_dissociation_enthalpy_kcal_per_mol": 107.1}
{"bond": "C-H", "radicals_formed": "CCOCC1[CH]C1 + [H] (hydrogen atom)", "bond_dissociation_enthalpy_kcal_per_mol": 108.8}

**CCOCC=O**

{"bond": "C-C", "radicals_formed": "[CH3] (methyl radical) + [CH2]OCC=O", "bond_dissociation_enthalpy_kcal_per_mol": 87.9}
{"bond": "C-O", "radicals_formed": "[CH2]C (ethyl radical) + [O]CC=O", "bond_dissociation_enthalpy_kcal_per_mol": 86.3}
{"bond": "C-O", "radicals_formed": "CC[O] + [CH2]C=O", "bond_dissociation_enthalpy_kcal_per_mol": 76.9}
{"bond": "C-C", "radicals_formed": "[CH2]OCC + [CH]=O (formyl radical)", "bond_dissociation_enthalpy_kcal_per_mol": 78.4}
{"bond": "C-H", "radicals_formed": "[CH2]COCC=O + [H] (hydrogen atom)", "bond_dissociation_enthalpy_kcal_per_mol": 102.7}
{"bond": "C-H", "radicals_formed": "C[CH]OCC=O + [H] (hydrogen atom)", "bond_dissociation_enthalpy_kcal_per_mol": 95.2}
{"bond": "C-H", "radicals_formed": "CCO[CH]C=O + [H] (hydrogen atom)", "bond_dissociation_enthalpy_kcal_per_mol": 82.7}
{"bond": "C-H", "radicals_formed": "CCOC[C]=O + [H] (hydrogen atom)", "bond_dissociation_enthalpy_kcal_per_mol": 88.8}

**CCOCCN**

{"bond": "C-C", "radicals_formed": "[CH3] (methyl radical) + [CH2]OCCN", "bond_dissociation_enthalpy_kcal_per_mol": 87.5}
{"bond": "C-O", "radicals_formed": "[CH2]C (ethyl radical) + NCC[O]", "bond_dissociation_enthalpy_kcal_per_mol": 86.1}
{"bond": "C-O", "radicals_formed": "CC[O] + [CH2]CN", "bond_dissociation_enthalpy_kcal_per_mol": 87.2}
{"bond": "C-C", "radicals_formed": "[CH2]OCC + [CH2]N", "bond_dissociation_enthalpy_kcal_per_mol": 80.2}
{"bond": "C-N", "radicals_formed": "[CH2]COCC + [NH2] (amino radical)", "bond_dissociation_enthalpy_kcal_per_mol": 87.2}
{"bond": "C-H", "radicals_formed": "[CH2]COCCN + [H] (hydrogen atom)", "bond_dissociation_enthalpy_kcal_per_mol": 102.6}
{"bond": "C-H", "radicals_formed": "C[CH]OCCN + [H] (hydrogen atom)", "bond_dissociation_enthalpy_kcal_per_mol": 95.1}
{"bond": "C-H", "radicals_formed": "CCO[CH]CN + [H] (hydrogen atom)", "bond_dissociation_enthalpy_kcal_per_mol": 95.5}
{"bond": "C-H", "radicals_formed": "CCOC[CH]N + [H] (hydrogen atom)", "bond_dissociation_enthalpy_kcal_per_mol": 92.2}
{"bond": "N-H", "radicals_formed": "CCOCC[NH] + [H] (hydrogen atom)", "bond_dissociation_enthalpy_kcal_per_mol": 100.6}

**CCOCCO**

{"bond": "C-C", "radicals_formed": "[CH3] (methyl radical) + [CH2]OCCO", "bond_dissociation_enthalpy_kcal_per_mol": 87.7}
{"bond": "C-O", "radicals_formed": "[CH2]C (ethyl radical) + [O]CCO", "bond_dissociation_enthalpy_kcal_per_mol": 86.5}
{"bond": "C-O", "radicals_formed": "CC[O] + [CH2]CO", "bond_dissociation_enthalpy_kcal_per_mol": 87.7}
{"bond": "C-C", "radicals_formed": "[CH2]OCC + [CH2]O", "bond_dissociation_enthalpy_kcal_per_mol": 85.1}
{"bond": "C-O", "radicals_formed": "[CH2]COCC + [OH] (hydroxyl radical)", "bond_dissociation_enthalpy_kcal_per_mol": 96.3}
{"bond": "C-H", "radicals_formed": "[CH2]COCCO + [H] (hydrogen atom)", "bond_dissociation_enthalpy_kcal_per_mol": 102.6}
{"bond": "C-H", "radicals_formed": "C[CH]OCCO + [H] (hydrogen atom)", "bond_dissociation_enthalpy_kcal_per_mol": 95.3}
{"bond": "C-H", "radicals_formed": "CCO[CH]CO + [H] (hydrogen atom)", "bond_dissociation_enthalpy_kcal_per_mol": 95.9}
{"bond": "C-H", "radicals_formed": "CCOC[CH]O + [H] (hydrogen atom)", "bond_dissociation_enthalpy_kcal_per_mol": 95.1}
{"bond": "O-H", "radicals_formed": "CCOCC[O] + [H] (hydrogen atom)", "bond_dissociation_enthalpy_kcal_per_mol": 107.0}

**CCOCN(C)C**

{"bond": "C-C", "radicals_formed": "[CH3] (methyl radical) + [CH2]OCN(C)C", "bond_dissociation_enthalpy_kcal_per_mol": 86.9}
{"bond": "C-O", "radicals_formed": "[CH2]C (ethyl radical) + CN(C)C[O]", "bond_dissociation_enthalpy_kcal_per_mol": 85.1}
{"bond": "C-O", "radicals_formed": "CC[O] + [CH2]N(C)C", "bond_dissociation_enthalpy_kcal_per_mol": 81.4}
{"bond": "C-N", "radicals_formed": "[CH2]OCC + C[N]C", "bond_dissociation_enthalpy_kcal_per_mol": 80.1}
{"bond": "C-N", "radicals_formed": "CCOC[N]C + [CH3] (methyl radical)", "bond_dissociation_enthalpy_kcal_per_mol": 79.8}
{"bond": "C-H", "radicals_formed": "[CH2]COCN(C)C + [H] (hydrogen atom)", "bond_dissociation_enthalpy_kcal_per_mol": 102.5}
{"bond": "C-H", "radicals_formed": "C[CH]OCN(C)C + [H] (hydrogen atom)", "bond_dissociation_enthalpy_kcal_per_mol": 94.7}
{"bond": "C-H", "radicals_formed": "CCO[CH]N(C)C + [H] (hydrogen atom)", "bond_dissociation_enthalpy_kcal_per_mol": 94.4}
{"bond": "C-H", "radicals_formed": "[CH2]N(C)COCC + [H] (hydrogen atom)", "bond_dissociation_enthalpy_kcal_per_mol": 94.0}

**CCOCOC**

{"bond": "C-C", "radicals_formed": "[CH3] (methyl radical) + [CH2]OCOC", "bond_dissociation_enthalpy_kcal_per_mol": 88.0}
{"bond": "C-O", "radicals_formed": "[CH2]C (ethyl radical) + COC[O]", "bond_dissociation_enthalpy_kcal_per_mol": 85.2}
{"bond": "C-O", "radicals_formed": "CC[O] + [CH2]OC", "bond_dissociation_enthalpy_kcal_per_mol": 88.8}
{"bond": "C-O", "radicals_formed": "[CH2]OCC + C[O] (methoxy radical)", "bond_dissociation_enthalpy_kcal_per_mol": 88.6}
{"bond": "C-O", "radicals_formed": "CCOC[O] + [CH3] (methyl radical)", "bond_dissociation_enthalpy_kcal_per_mol": 83.1}
{"bond": "C-H", "radicals_formed": "[CH2]COCOC + [H] (hydrogen atom)", "bond_dissociation_enthalpy_kcal_per_mol": 102.4}
{"bond": "C-H", "radicals_formed": "C[CH]OCOC + [H] (hydrogen atom)", "bond_dissociation_enthalpy_kcal_per_mol": 95.6}
{"bond": "C-H", "radicals_formed": "CCO[CH]OC + [H] (hydrogen atom)", "bond_dissociation_enthalpy_kcal_per_mol": 97.1}
{"bond": "C-H", "radicals_formed": "[CH2]OCOCC + [H] (hydrogen atom)", "bond_dissociation_enthalpy_kcal_per_mol": 96.9}